**Effects of one substituent, computed (gas phase, 298.15 K, ±3 kJ/mol)**

Bond dissociation enthalpy

{"substituent": "methoxy", "molecule": "COc1ccc(C(N)=O)cc1", "product": "COc1[c]cc(C(N)=O)cc1 + [H]", "bond_dissociation_enthalpy_kj_per_mol": 471.3}
{"substituent": "phenyl", "molecule": "NC(=O)c1ccc(-c2ccccc2)cc1", "product": "NC(=O)c1c[c]c(-c2ccccc2)cc1 + [H]", "bond_dissociation_enthalpy_kj_per_mol": 471.5}
{"substituent": "H", "molecule": "carbamoylbenzene (NC(=O)c1ccccc1)", "product": "NC(=O)c1c[c]ccc1 + [H]", "bond_dissociation_enthalpy_kj_per_mol": 472.2}
{"substituent": "acetoxy", "molecule": "CC(=O)Oc1ccc(C(N)=O)cc1", "product": "CC(=O)Oc1[c]cc(C(N)=O)cc1 + [H]", "bond_dissociation_enthalpy_kj_per_mol": 475.7}
{"substituent": "methoxycarbonyl", "molecule": "COC(=O)c1ccc(C(N)=O)cc1", "product": "COC(=O)c1[c]cc(C(N)=O)cc1 + [H]", "bond_dissociation_enthalpy_kj_per_mol": 476.4}

{"substituent": "vinyl", "molecule": "C=CC(NC(=O)c1ccccc1)C(=O)OC", "product": "C=CC(NC(=O)c1c[c]ccc1)C(=O)OC + [H]", "bond_dissociation_enthalpy_kj_per_mol": 471.8}
{"substituent": "tert-butyl", "molecule": "COC(=O)C(NC(=O)c1ccccc1)C(C)(C)C", "product": "COC(=O)C(NC(=O)c1c[c]ccc1)C(C)(C)C + [H]", "bond_dissociation_enthalpy_kj_per_mol": 471.8}
{"substituent": "formyl", "molecule": "COC(=O)C(C=O)NC(=O)c1ccccc1", "product": "COC(=O)C(C=O)NC(=O)c1c[c]ccc1 + [H]", "bond_dissociation_enthalpy_kj_per_mol": 472.1}
{"substituent": "carbamoyl", "molecule": "COC(=O)C(NC(=O)c1ccccc1)C(N)=O", "product": "COC(=O)C(NC(=O)c1c[c]ccc1)C(N)=O + [H]", "bond_dissociation_enthalpy_kj_per_mol": 472.6}
{"substituent": "dimethylamino", "molecule": "COC(=O)C(NC(=O)c1ccccc1)N(C)C", "product": "COC(=O)C(NC(=O)c1c[c]ccc1)N(C)C + [H]", "bond_dissociation_enthalpy_kj_per_mol": 473.0}

Loss of hydrogen from the alcohol

{"substituent": "H", "molecule": "CC(O)Cl", "product": "CC(=O)Cl + [H][H]", "reaction_enthalpy_kj_per_mol": 45.9}
{"substituent": "isopropenyl", "molecule": "C=C(C)CC(O)Cl", "product": "C=C(C)CC(=O)Cl + [H][H]", "reaction_enthalpy_kj_per_mol": 48.2}
{"substituent": "4-cyanophenyl", "molecule": "N#Cc1ccc(CC(O)Cl)cc1", "product": "N#Cc1ccc(CC(=O)Cl)cc1 + [H][H]", "reaction_enthalpy_kj_per_mol": 53.9}
{"substituent": "ethynyl", "molecule": "C#CCC(O)Cl", "product": "C#CCC(=O)Cl + [H][H]", "reaction_enthalpy_kj_per_mol": 58.2}
{"substituent": "carboxy", "molecule": "O=C(O)CC(O)Cl", "product": "O=C(O)CC(=O)Cl + [H][H]", "reaction_enthalpy_kj_per_mol": 68.6}